**Calculated proton affinities (gas phase, 298.15 K, machine-learned potential, ±0.5 kcal/mol)**

**N#Cc1ccc(C2=CC(B(O)O)C2)cc1**

ion formed: atom, proton affinity (kcal/mol)
[NH+]#Cc1ccc(C2=CC(B(O)O)C2)cc1: N, 199.0
N#Cc1ccc(C2=CC(B(O)[OH2+])C2)cc1: O, 180.0

**CC(=O)C1CCCC(CO)O1**

CC(=O)C1CCCC(CO)[OH+]1: O, 207.8

**CC(C)CC(=O)NCN**

CC(C)CC(=[OH+])NCN: O, 222.5
CC(C)CC(=O)NC[NH3+]: N, 222.1

**COC1=NNCC1**

COC1=N[NH2+]CC1: N, 221.7
COC1=[NH+]NCC1: N, 218.5
C[OH+]C1=NNCC1: O, 180.5